Isomers (computed, isolated molecules, 298.15 K, ±0.3 kcal/mol)

C6H13OPS:

isomer: enthalpy above the lowest of these (kcal/mol)
CSC/C=C\P(C)(C)=O: 0.0
CP(C)O[C@H]1CCSC1: 9.5
CS/C=C\[C@H](O)P(C)C: 37.8
COCCC(=S)P(C)C: 42.6
C/C(=C\P(C)C)[S@](C)=O: 45.9
C=C[C@H](P(C)C)[S@@](C)=O: 48.6

C5H14O2Si:

CC(C)(C)[SiH2]OCO: 0.0
C[Si](C)(C)[C@H](O)CO: 7.7
CCC[C@](O)([SiH3])OC: 41.4
C[Si](C)(C)CCOO: 60.5
C[C@H](OO)[Si](C)(C)C: 61.6
COOC[Si](C)(C)C: 70.5

C4H3F6NO:

FC(F)(F)O[C@H]1N[C@@H]1C(F)(F)F: 0.0
FC(F)(F)O[C@H]1N[C@H]1C(F)(F)F: 3.5

C15H15N:

C/N=C(\Cc1ccccc1)c1ccccc1: 0.0
C/N=C(/Cc1ccccc1)c1ccccc1: 0.2